Geometry and vibrations, calculated (gas phase, Å, at the energy minimum)

CC(C)(C[C@H]1COCO[C@@H]1F)[Si](C)(C)CCCO, C13H27FO3Si:

45
CC(C)(C[C@H]1COCO[C@@H]1F)[Si](C)(C)CCCO
H -0.958 0.895 -1.146
C -1.476 -1.242 2.046
C -0.164 1.576 -0.841
H 1.558 1.401 -2.110
C 1.336 -0.539 -1.256
H 0.777 -0.520 -3.350
H 1.935 1.360 -0.402
H -2.897 0.836 1.387
H 1.694 0.237 1.962
C 0.486 -1.038 -2.432
H -0.581 -0.871 -2.284
H -0.240 1.001 1.251
H 1.063 -3.873 0.978
C 1.401 -3.294 0.116
H 2.895 -1.012 1.660
C -0.336 1.891 0.640
H 0.433 2.609 0.958
H 2.977 -1.897 -1.757
F -0.478 2.667 -2.921
H 0.632 -2.106 -2.595
H 3.102 -0.299 -2.489
H -1.463 -0.753 -0.032
O -1.623 2.432 0.903
C -0.989 -1.491 0.616
C 1.827 -0.832 1.794
C -1.808 3.598 0.147
H 0.324 3.630 -1.373
H -3.266 -0.770 3.145
C 2.808 -0.835 -1.581
H -1.237 -2.091 2.693
C 1.220 0.997 -1.149
O -1.709 3.361 -1.232
H 3.475 -0.514 -0.778
Si 0.877 -1.507 0.322
H 0.960 -3.746 -0.773
H -3.516 -1.885 1.801
H -1.059 4.343 0.448
C -2.977 -0.990 2.113
H 1.524 -1.349 2.706
H 2.484 -3.403 0.050
H -2.813 3.957 0.334
O -3.411 0.035 1.239
H -0.964 -0.382 2.490
C -0.443 2.870 -1.575
H -1.379 -2.456 0.274

Frequencies (harmonic, cm-1): 35, 44, 66, 77, 90, 107, 130, 133, 145, 162, 169, 176, 182, 194, 215, 227, 231, 241, 254, 272, 283, 287, 317, 332, 370, 380, 401, 425, 453, 476, 492, 505, 520, 570, 606, 653, 673, 687, 708, 730, 752, 788, 819, 839, 854, 877, 896, 909, 916, 953, 960, 981, 1000, 1021, 1036, 1061, 1074, 1083, 1103, 1111, 1113, 1144, 1154, 1167, 1191, 1201, 1207, 1223, 1227, 1266, 1274, 1279, 1287, 1294, 1312, 1317, 1341, 1355, 1374, 1375, 1384, 1387, 1400, 1407, 1423, 1426, 1435, 1444, 1460, 1462, 1469, 1470, 1475, 1488, 1493, 1494, 1501, 1510, 1511, 1516, 1517, 1523, 2971, 2979, 2988, 2998, 3004, 3010, 3014, 3016, 3024, 3025, 3028, 3036, 3053, 3077, 3084, 3084, 3088, 3098, 3101, 3104, 3107, 3108, 3116, 3117, 3168, 3177, 3764
Zero-point energy: 10.705 eV
Entropy at 298.15 K (vibrations below 60 cm^-1 counted as 60): 631.1 J/(mol K)
Rotational constants (GHz): 0.429, 0.318, 0.219

C=CO[C@H](/C=C/CN)COC, C8H15NO2:

26
C=CO[C@H](/C=C/CN)COC
H -2.389 -1.769 2.839
C 1.920 2.616 -0.254
H -2.039 -0.224 4.580
H 1.872 -2.284 -3.609
H 1.134 3.372 -0.346
C 1.422 -1.741 -2.794
O -0.690 -0.950 -1.903
H -0.506 -1.948 -3.625
H -2.841 -0.173 2.246
O 1.370 1.339 -0.028
H -1.977 0.262 0.076
H 0.745 -1.085 -0.409
C -1.095 -0.321 0.325
H -0.276 1.662 -1.240
C -0.053 -0.417 -0.738
H -1.044 0.684 3.667
C -2.001 -0.776 2.607
C 0.099 -1.569 -2.814
H -0.087 -1.458 1.767
C -0.978 -0.890 1.523
H 1.105 0.870 -2.023
N -1.371 -0.260 3.822
H 2.549 2.854 0.598
H 2.526 2.630 -1.165
C 0.537 0.941 -1.089
H 2.067 -1.369 -2.014

Frequencies (harmonic, cm-1): 29, 50, 78, 81, 94, 115, 154, 199, 236, 238, 258, 281, 322, 356, 420, 482, 531, 532, 628, 709, 812, 834, 857, 918, 956, 970, 994, 995, 1007, 1021, 1057, 1108, 1149, 1167, 1179, 1185, 1204, 1234, 1239, 1247, 1283, 1316, 1323, 1332, 1359, 1403, 1422, 1431, 1452, 1482, 1500, 1512, 1513, 1530, 1657, 1675, 1735, 2986, 2994, 2997, 3036, 3052, 3059, 3066, 3142, 3143, 3155, 3178, 3204, 3272, 3506, 3596
Zero-point energy: 6.152 eV
Entropy at 298.15 K (vibrations below 60 cm^-1 counted as 60): 482.6 J/(mol K)
Rotational constants (GHz): 1.223, 0.608, 0.441

CC(=O)N[C@H]1CCC[C@@H](NC(C)=O)C1, C10H18N2O2:

32
CC(=O)N[C@H]1CCC[C@@H](NC(C)=O)C1
O 1.906 -1.481 3.135
H 0.098 1.888 -5.178
H 2.224 -4.123 2.396
H -1.587 1.603 -2.303
H -1.162 2.435 2.251
H -0.533 0.250 -5.093
H 1.119 -3.925 3.750
N -0.637 1.314 -2.160
C 1.249 -3.737 2.687
N 0.456 -1.809 1.438
C -0.141 1.180 -0.802
H 0.881 1.565 -0.798
H -1.527 1.605 -4.523
H -1.109 -0.699 -0.440
C -0.515 1.212 -4.586
H -0.089 0.303 3.025
H -2.037 1.663 0.074
H 0.478 -4.261 2.127
C -0.476 0.401 2.012
C -0.999 2.008 0.144
C 0.140 1.033 -3.238
H 0.550 -0.836 -1.052
C 0.402 -0.408 1.062
C -0.097 -0.284 -0.369
H 1.422 -0.021 1.127
H -0.055 -2.479 0.893
C -0.516 1.864 1.584
O 1.295 0.659 -3.124
H -0.980 3.053 -0.167
H -1.486 -0.020 1.996
H 0.486 2.292 1.671
C 1.240 -2.245 2.458

Frequencies (harmonic, cm-1): 39, 43, 46, 54, 64, 82, 100, 108, 200, 213, 262, 299, 302, 328, 366, 371, 394, 453, 465, 474, 512, 546, 631, 636, 645, 684, 810, 863, 886, 919, 938, 951, 974, 996, 1008, 1015, 1058, 1059, 1060, 1090, 1117, 1124, 1170, 1179, 1185, 1241, 1257, 1269, 1292, 1299, 1314, 1340, 1355, 1378, 1383, 1392, 1403, 1404, 1412, 1421, 1479, 1480, 1489, 1492, 1494, 1495, 1498, 1510, 1543, 1548, 1742, 1744, 3002, 3004, 3018, 3034, 3046, 3053, 3057, 3057, 3077, 3090, 3096, 3106, 3138, 3142, 3148, 3152, 3652, 3652
Zero-point energy: 7.620 eV
Entropy at 298.15 K (vibrations below 60 cm^-1 counted as 60): 532.1 J/(mol K)
Rotational constants (GHz): 1.204, 0.322, 0.274

c1ccc(Oc2cnnc3ncoc23)nc1, C10H6N4O2:

22
c1ccc(Oc2cnnc3ncoc23)nc1
N 0.276 3.910 0.446
H 2.566 1.666 -2.601
H -1.733 -1.438 -2.226
N -0.396 3.496 1.516
C -1.288 -1.748 -1.290
N 1.613 3.156 -1.437
C -0.570 -3.424 0.247
H -1.049 1.955 2.701
C -1.147 -3.087 -0.978
C 0.800 1.595 -0.016
O 0.024 -0.120 1.545
C 0.847 2.964 -0.282
H 0.296 -2.610 2.057
C 1.960 1.968 -1.765
N -0.901 -0.755 -0.474
C -0.480 2.194 1.813
C 0.102 1.159 1.082
H -0.442 -4.458 0.529
C -0.358 -1.106 0.668
C -0.160 -2.417 1.098
H -1.480 -3.845 -1.670
O 1.517 0.944 -0.962

Frequencies (harmonic, cm-1): 33, 46, 73, 182, 190, 234, 290, 291, 310, 419, 498, 517, 549, 560, 617, 621, 634, 650, 679, 729, 749, 792, 799, 862, 887, 896, 898, 918, 923, 983, 1010, 1010, 1061, 1071, 1093, 1118, 1123, 1160, 1212, 1227, 1270, 1295, 1324, 1340, 1346, 1386, 1467, 1472, 1506, 1566, 1612, 1628, 1649, 1683, 3189, 3200, 3205, 3221, 3226, 3281
Zero-point energy: 4.202 eV
Entropy at 298.15 K (vibrations below 60 cm^-1 counted as 60): 442.1 J/(mol K)
Rotational constants (GHz): 1.208, 0.382, 0.321

C#C/C(C)=C/[N+](=O)[O-], C5H5NO2:

13
C#C/C(C)=C/[N+](=O)[O-]
H -1.451 0.040 -1.521
C 0.318 -0.856 0.716
C -0.004 1.471 0.817
H -0.357 1.419 -1.696
C -0.425 0.380 -1.389
H 0.005 3.430 1.962
C -0.026 0.262 0.056
H 0.632 -0.872 1.745
H 0.201 -0.239 -2.023
O -0.193 -2.354 -0.964
C -0.002 2.516 1.421
O 0.946 -3.030 0.759
N 0.356 -2.169 0.116

Frequencies (harmonic, cm-1): 25, 114, 132, 147, 270, 316, 359, 458, 540, 573, 657, 662, 726, 762, 836, 866, 986, 1048, 1057, 1204, 1343, 1386, 1418, 1484, 1491, 1577, 1665, 2160, 3064, 3140, 3167, 3260, 3459
Zero-point energy: 2.501 eV
Entropy at 298.15 K (vibrations below 60 cm^-1 counted as 60): 374.8 J/(mol K)
Rotational constants (GHz): 4.739, 1.246, 0.999

C#C/C(C)=C\[N+](=O)[O-], C5H5NO2:

13
C#C/C(C)=C\[N+](=O)[O-]
O -2.566 2.062 0.120
H 3.256 1.106 -1.071
C 2.324 0.713 -0.748
H -2.032 -0.206 0.548
H -0.785 -2.169 0.724
C 1.237 0.332 -0.387
C 0.165 -1.759 0.393
O -0.503 2.416 -0.467
C -1.147 0.304 0.206
C 0.042 -0.297 0.061
N -1.408 1.699 -0.073
H 0.508 -2.307 -0.483
H 0.908 -1.894 1.177

Frequencies (harmonic, cm-1): 33, 145, 157, 208, 223, 255, 354, 439, 573, 579, 640, 680, 734, 772, 827, 853, 987, 1062, 1066, 1193, 1345, 1386, 1418, 1484, 1494, 1584, 1681, 2160, 3052, 3126, 3149, 3257, 3460
Zero-point energy: 2.503 eV
Entropy at 298.15 K (vibrations below 60 cm^-1 counted as 60): 371.6 J/(mol K)
Rotational constants (GHz): 3.465, 1.587, 1.096